Calculated conformers (gas phase, atoms numbered as in the SMILES, hydrogens last, machine-learned potential, ±0.4 kJ/mol):

**O=C(O)[C@H](Cc1ccco1)c1ccncc1**

conformer	shape	energy above the lowest (kJ/mol)
1	O1-C2-O3-H17 1°; O1-C2-C4-C5 27°; C2-C4-C5-C6 -180°; C4-C5-C6-C7 116°; C2-C4-C11-C12 -136°	0.00
2	O1-C2-O3-H17 1°; O1-C2-C4-C5 36°; C2-C4-C5-C6 66°; C4-C5-C6-C7 -100°; C2-C4-C11-C12 55°	1.23
3	O1-C2-O3-H17 1°; O1-C2-C4-C5 41°; C2-C4-C5-C6 67°; C4-C5-C6-C7 8°; C2-C4-C11-C12 -122°	5.12
4	O1-C2-O3-H17 -1°; O1-C2-C4-C5 -135°; C2-C4-C5-C6 175°; C4-C5-C6-C7 110°; C2-C4-C11-C12 61°	6.27
5	O1-C2-O3-H17 0°; O1-C2-C4-C5 -133°; C2-C4-C5-C6 61°; C4-C5-C6-C7 6°; C2-C4-C11-C12 72°	7.84

**NCc1ccc(NC(=O)n2ncnn2)cc1F**

conformer	shape	energy above the lowest (kJ/mol)
1	H18-N1-C2-C3 54°; N1-C2-C3-C4 -109°; C5-C6-N7-C8 -176°; C6-N7-C8-O9 0°; N7-C8-N10-N11 -179°	0.00
2	H18-N1-C2-C3 -170°; N1-C2-C3-C4 17°; C5-C6-N7-C8 -175°; C6-N7-C8-O9 -1°; N7-C8-N10-N11 -179°	1.04
3	H18-N1-C2-C3 55°; N1-C2-C3-C4 -109°; C5-C6-N7-C8 -175°; C6-N7-C8-O9 0°; N7-C8-N10-N11 1°; hydrogen bond N7-H···N11 2.14 Å	1.25
4	H18-N1-C2-C3 -72°; N1-C2-C3-C4 -17°; C5-C6-N7-C8 175°; C6-N7-C8-O9 1°; N7-C8-N10-N11 -1°; hydrogen bond N7-H···N11 2.14 Å	2.11
5	H18-N1-C2-C3 64°; N1-C2-C3-C4 -100°; C5-C6-N7-C8 5°; C6-N7-C8-O9 -1°; N7-C8-N10-N11 -180°; hydrogen bond N7-H···N14 2.14 Å	6.48

**C=C[C@H]1C[C@H]1/C=C\C(=O)O**

conformer	shape	energy above the lowest (kJ/mol)
1	C1-C2-C3-C4 150°; C4-C5-C6-C7 -151°; C6-C7-C8-O9 -1°; C7-C8-O10-H20 180°	0.00
2	C1-C2-C3-C4 21°; C4-C5-C6-C7 -143°; C6-C7-C8-O9 0°; C7-C8-O10-H20 -180°	0.13
3	C1-C2-C3-C4 149°; C4-C5-C6-C7 -151°; C6-C7-C8-O9 178°; C7-C8-O10-H20 -180°	6.42

**C=C[C@H]1C[C@@H]1/C=C\C(=O)O**

conformer	shape	energy above the lowest (kJ/mol)
1	C1-C2-C3-C4 -91°; C4-C5-C6-C7 153°; C6-C7-C8-O9 3°; C7-C8-O10-H20 -180°	0.00
2	C1-C2-C3-C4 19°; C4-C5-C6-C7 146°; C6-C7-C8-O9 1°; C7-C8-O10-H20 180°	0.39
3	C1-C2-C3-C4 19°; C4-C5-C6-C7 146°; C6-C7-C8-O9 -179°; C7-C8-O10-H20 -180°	5.91

**C=C[C@H](S/C=C/OC(F)(F)F)c1ccc(F)cc1**

conformer	shape	energy above the lowest (kJ/mol)
1	C1-C2-C3-S4 -110°; C2-C3-S4-C5 60°; C3-S4-C5-C6 124°; C5-C6-O7-C8 165°; C6-O7-C8-F9 180°	0.00
2	C1-C2-C3-S4 129°; C2-C3-S4-C5 171°; C3-S4-C5-C6 105°; C5-C6-O7-C8 166°; C6-O7-C8-F9 -60°	0.74
3	C1-C2-C3-S4 -108°; C2-C3-S4-C5 -176°; C3-S4-C5-C6 102°; C5-C6-O7-C8 165°; C6-O7-C8-F9 180°	1.51
4	C1-C2-C3-S4 -106°; C2-C3-S4-C5 67°; C3-S4-C5-C6 -107°; C5-C6-O7-C8 -171°; C6-O7-C8-F9 -180°	1.66
5	C1-C2-C3-S4 -118°; C2-C3-S4-C5 -68°; C3-S4-C5-C6 -92°; C5-C6-O7-C8 -179°; C6-O7-C8-F9 179°	4.71